## Calculated electron affinities of radicals (gas phase, 298.15 K, from a machine-learned potential, ±0.5 kcal/mol)

| radical | anion | electron affinity (kcal/mol) |
| --- | --- | --- |
| C=CC1C[N]1 | C=CC1C[N-]1 | 25.7 |
| c1ccc(CCCc2cccc3c2[N]CC3)nc1 | c1ccc(CCCc2cccc3c2[N-]CC3)nc1 | 35.7 |
| O=C1[CH]C(C2CC2)CN1C1CC1 | O=C1[CH-]C(C2CC2)CN1C1CC1 | 37.1 |
| CNc1cccc2c1CC[C](C(C)=O)C2 | CNc1cccc2c1CC[C-](C(C)=O)C2 | 37.7 |
| C[N]c1cccc2c1CCC(C(C)=O)C2 | C[N-]c1cccc2c1CCC(C(C)=O)C2 | 41.1 |
| N#CCCC([NH])O | N#CCCC([NH-])O | 42.9 |
| N#C[CH]CC(N)O | N#C[CH-]CC(N)O | 44.2 |
| [CH2]C(=O)C1CCc2c(cccc2NC)C1 | [CH2-]C(=O)C1CCc2c(cccc2NC)C1 | 46.7 |
| CN(C)C1[CH]C(=O)N(c2ccccc2)C1 | CN(C)C1[CH-]C(=O)N(c2ccccc2)C1 | 48.2 |
| [NH]c1cccc(C(=O)NCCl)c1 | [NH-]c1cccc(C(=O)NCCl)c1 | 49.3 |
| N#CCCC(N)[O] | N#CCCC(N)[O-] | 63.0 |
| Nc1cccc(C(=O)[N]CCl)c1 | Nc1cccc(C(=O)[N-]CCl)c1 | 78.8 |
| [O]P(=O)(O)Oc1ccc(Cl)cc1 | O=P([O-])(O)Oc1ccc(Cl)cc1 | 110.6 |